Vibrations (calculated, gas phase, harmonic)

**CP(C)[C@H](F)c1cc(Cl)ccn1, C8H10ClFNP**

Vibrational wavenumbers, cm⁻¹: 32, 49, 84, 158, 178, 187, 205, 207, 210, 233, 274, 322, 373, 416, 451, 481, 570, 648, 679, 707, 729, 734, 767, 834, 846, 882, 907, 914, 932, 971, 988, 1006, 1042, 1117, 1126, 1218, 1260, 1261, 1300, 1315, 1330, 1346, 1426, 1465, 1473, 1478, 1485, 1503, 1608, 1625, 3036, 3038, 3079, 3126, 3127, 3130, 3133, 3182, 3222, 3228
Zero-point energy: 103.9 kcal/mol
Entropy at 298.15 K (vibrations below 60 cm^-1 counted as 60): 468.5 J/(mol K)
Rotational constants (GHz): 1.378, 0.388, 0.349

**CP(C)[C@H](N(O)C(F)F)S(=O)(=O)C[C@](C)(CO)c1c[nH]nn1, C10H19F2N4O4PS**

Vibrational wavenumbers, cm⁻¹: 13, 34, 58, 61, 77, 80, 85, 101, 112, 134, 136, 162, 180, 183, 188, 210, 211, 222, 227, 235, 244, 266, 269, 288, 312, 322, 330, 344, 359, 365, 429, 468, 491, 509, 563, 578, 599, 608, 617, 656, 681, 695, 705, 726, 741, 754, 779, 788, 826, 841, 859, 884, 912, 912, 934, 954, 979, 980, 989, 1024, 1031, 1070, 1089, 1113, 1120, 1133, 1137, 1150, 1161, 1169, 1209, 1219, 1239, 1245, 1272, 1307, 1315, 1329, 1343, 1351, 1355, 1365, 1379, 1401, 1412, 1416, 1424, 1442, 1463, 1470, 1476, 1482, 1486, 1498, 1502, 1507, 1517, 1599, 3031, 3038, 3040, 3041, 3047, 3097, 3099, 3101, 3123, 3125, 3126, 3126, 3150, 3152, 3157, 3301, 3623, 3662, 3828
Zero-point energy: 199.2 kcal/mol
Entropy at 298.15 K (vibrations below 60 cm^-1 counted as 60): 682.8 J/(mol K)
Rotational constants (GHz): 0.345, 0.221, 0.199